Bonds broken and formed (calculated, isolated molecules, 298.15 K, bond dissociation enthalpies in kJ/mol, ±2 kJ/mol)

CCCCC(C)ON=O + CCl (chloromethane) -> CON=O (methyl nitrite) + CCCCC(C)Cl; broken O-C in CCCCC(C)ON=O 258, C-Cl in CCl (chloromethane) 350; formed O-C in CON=O (methyl nitrite) 241, C-Cl in CCCCC(C)Cl 359; ΔH 608 - 600 = 8 kJ/mol

CCCCC(C)P(C)(C)=O + F (hydrogen fluoride) -> CCCCF + CCP(C)(C)=O; broken C-C in CCCCC(C)P(C)(C)=O 357, F-H in F (hydrogen fluoride) 570; formed C-F in CCCCF 473, C-H in CCP(C)(C)=O 410; ΔH 927 - 883 = 44 kJ/mol

CCCCC(C)S + Cl (hydrogen chloride) -> CCCl (chloroethane) + CCC(C)S; broken C-C in CCCCC(C)S 370, Cl-H in Cl (hydrogen chloride) 431; formed C-Cl in CCCl (chloroethane) 354, C-H in CCC(C)S 424; ΔH 801 - 778 = 23 kJ/mol

CCCCC(C)SC + O (water) -> CCCCO (1-butanol) + CCSC; broken C-C in CCCCC(C)SC 341, O-H in O (water) 496; formed C-O in CCCCO (1-butanol) 393, C-H in CCSC 387; ΔH 837 - 780 = 57 kJ/mol

CCCCC(C)[N+](=O)[O-] + C (methane) -> CC(C)CCC(C)[N+](=O)[O-] + [H][H] (hydrogen); broken C-H in CCCCC(C)[N+](=O)[O-] 412, C-H in C (methane) 438; formed C-C in CC(C)CCC(C)[N+](=O)[O-] 368, H-H in [H][H] (hydrogen) 435; ΔH 850 - 803 = 47 kJ/mol

CCCCC(C)c1ccccc1 + [H][H] (hydrogen) -> CCc1ccccc1 (ethylbenzene) + CCCC (butane); broken C-C in CCCCC(C)c1ccccc1 320, H-H in [H][H] (hydrogen) 435; formed C-H in CCc1ccccc1 (ethylbenzene) 366, C-H in CCCC (butane) 424; ΔH 755 - 790 = -35 kJ/mol